# Conformers, calculated (isolated molecules, atoms numbered as in the SMILES, hydrogens last, from a machine-learned potential, ±0.4 kJ/mol)

## COC(=O)[C@@H]1CCCC[C@@H](N(/C=N\O)C(C)=O)C1

conformer,shape,ΔE (kJ/mol)
1,C1-O2-C3-O4 -2°; O2-C3-C5-C6 -86°; C9-C10-N11-C12 102°; C10-N11-C12-N13 -51°; C12-N13-O14-H33 -178°,0.0
2,C1-O2-C3-O4 -1°; O2-C3-C5-C6 48°; C9-C10-N11-C12 54°; C10-N11-C12-N13 120°; C12-N13-O14-H33 -176°,1.0
3,C1-O2-C3-O4 2°; O2-C3-C5-C6 -158°; C9-C10-N11-C12 30°; C10-N11-C12-N13 46°; C12-N13-O14-H33 178°,1.9
4,C1-O2-C3-O4 1°; O2-C3-C5-C6 -163°; C9-C10-N11-C12 -109°; C10-N11-C12-N13 126°; C12-N13-O14-H33 -176°,2.8
5,C1-O2-C3-O4 1°; O2-C3-C5-C6 -42°; C9-C10-N11-C12 95°; C10-N11-C12-N13 -35°; C12-N13-O14-H33 -177°,3.8

## COC(=O)[C@@H]1CCCC[C@H](N(/C=N/O)C(C)=O)C1

conformer,shape,ΔE (kJ/mol)
1,C1-O2-C3-O4 1°; O2-C3-C5-C6 -150°; C9-C10-N11-C12 100°; C10-N11-C12-N13 -1°; C12-N13-O14-H33 180°,0.0
2,C1-O2-C3-O4 0°; O2-C3-C5-C6 80°; C9-C10-N11-C12 104°; C10-N11-C12-N13 -1°; C12-N13-O14-H33 180°,2.1
3,C1-O2-C3-O4 0°; O2-C3-C5-C6 55°; C9-C10-N11-C12 100°; C10-N11-C12-N13 -1°; C12-N13-O14-H33 -180°,4.0
4,C1-O2-C3-O4 -1°; O2-C3-C5-C6 45°; C9-C10-N11-C12 134°; C10-N11-C12-N13 1°; C12-N13-O14-H33 -178°,5.1

## COC(=O)[C@@H]1CCCC[C@H](N(/C=N\O)C(C)=O)C1

conformer,shape,ΔE (kJ/mol)
1,C1-O2-C3-O4 -1°; O2-C3-C5-C6 -89°; C9-C10-N11-C12 -23°; C10-N11-C12-N13 -56°; C12-N13-O14-H33 -178°,0.0
2,C1-O2-C3-O4 1°; O2-C3-C5-C6 -169°; C9-C10-N11-C12 -49°; C10-N11-C12-N13 130°; C12-N13-O14-H33 -176°,0.0
3,C1-O2-C3-O4 1°; O2-C3-C5-C6 -156°; C9-C10-N11-C12 -47°; C10-N11-C12-N13 129°; C12-N13-O14-H33 -177°,0.4
4,C1-O2-C3-O4 0°; O2-C3-C5-C6 58°; C9-C10-N11-C12 112°; C10-N11-C12-N13 47°; C12-N13-O14-H33 177°,1.8
5,C1-O2-C3-O4 -1°; O2-C3-C5-C6 44°; C9-C10-N11-C12 119°; C10-N11-C12-N13 -44°; C12-N13-O14-H33 -178°,2.3